Reaction enthalpies from bond strengths, computed (gas phase, 298.15 K, bond dissociation enthalpies in kcal/mol, ±0.5 kcal/mol)

C#CC1CCCC1C(=O)OC + [H][H] -> C + C#CC1CCCC1C(=O)O; broken C-O in C#CC1CCCC1C(=O)OC 87.8, H-H in [H][H] 104.1; formed C-H in C 104.7, O-H in C#CC1CCCC1C(=O)O 109.6; ΔH 191.9 - 214.3 = -22.4 kcal/mol

COOCCC(=O)O + OO -> COOCCO + O=C(O)O; broken C-C in COOCCC(=O)O 94.1, O-O in OO 50.1; formed C-O in COOCCO 96.3, C-O in O=C(O)O 111.2; ΔH 144.2 - 207.5 = -63.3 kcal/mol

N#CCC(=O)C(=O)CCCl + F -> FCCCl + N#CCC(=O)C=O; broken C-C in N#CCC(=O)C(=O)CCCl 83.4, F-H in F 136.3; formed C-F in FCCCl 111.2, C-H in N#CCC(=O)C=O 88.6; ΔH 219.7 - 199.8 = 19.9 kcal/mol